# Computed enthalpies of isomers (isolated molecules, 298.15 K)

## C14H14N6O (±0.013 eV)

isomer: ΔH relative to the lowest isomer listed (eV)
CC(C)(C)c1nnnc2ccc(/C=C/c3nnno3)cc12: 0.000
CC(C)(C)c1nnnc2ccc(/C=C\c3nnno3)cc12: 0.163

## C8H17OP (±0.02 eV)

C=CCC[C@H](C)P(C)(C)=O: 0.000
CP(C)[C@@H]1CC[C@@H](O)CC1: 0.677
CC(C)CC(=O)CP(C)C: 0.689
CCC[C@H](CC=O)P(C)C: 1.168
CP(C)[C@H]1CCCCOC1: 1.378
CP(C)[C@@H]1C[C@H](CCO)C1: 1.793
C[C@H]1C[C@]1(CCO)P(C)C: 1.849
CP(C)C[C@H](CO)C1CC1: 1.885

## C14H18 (±0.03 eV)

C=C[C@@H]1CC[C@@H](c2ccccc2)CC1: 0.000
C=C[C@H]1CC[C@@H](c2ccc(C)cc2)C1: 0.159
C=CC[C@H]1CC[C@@H](c2ccccc2)C1: 0.260
c1ccc([C@H]2CC[C@H](C3CC3)C2)cc1: 0.522
CC[C@H]1C[C@@H]1/C=C/c1ccc(C)cc1: 0.805
CC(C)[C@H]1C[C@@H]1/C=C/c1ccccc1: 0.822

## C12H11F3O3 (±0.012 eV)

COc1ccc(CC(=O)/C=C/OC(F)(F)F)cc1: 0.000
COc1ccc(CC(=O)/C=C\OC(F)(F)F)cc1: 0.076

## C14H19N (±0.011 eV)

Nc1ccc([C@H]2C[C@@H]3CCC[C@H]2C3)cc1: 0.000
Nc1ccc([C@H]2C[C@H]3CCC[C@@H]2C3)cc1: 0.041

## C6H12O (±0.014 eV)

CCC(C)(C)C=O: 0.000
CC[C@H]1C[C@@H]1CO: 0.879

## C5H10NOP (±0.008 eV)

CC(=O)/N=C/P(C)C: 0.000
CC(=O)/N=C\P(C)C: 0.054

## C8H10O2S (±0.009 eV)

CS/C=C\[C@H](O)c1ccco1: 0.000
CS/C=C/[C@H](O)c1ccco1: 0.027